## Calculated bond dissociation enthalpies (isolated molecules, 298.15 K, ±2 kJ/mol)

### CC(=O)C1CC(O)CO1

bond: radicals formed | bond dissociation enthalpy (kJ/mol)
C-C: [CH3] + O=[C]C1CC(O)CO1 | 361
C-C: C[C]=O + OC1C[CH]OC1 | 330
C-O: CC(=O)C1C[CH]CO1 + [OH] | 401
C-H: [CH2]C(=O)C1CC(O)CO1 + [H] | 404
C-H: CC(=O)[C]1CC(O)CO1 + [H] | 342
C-H: CC(=O)C1[CH]C(O)CO1 + [H] | 418
C-H: CC(=O)C1C[C](O)CO1 + [H] | 410
O-H: CC(=O)C1CC([O])CO1 + [H] | 444
C-H: CC(=O)C1CC(O)[CH]O1 + [H] | 396

### CN(C)c1cnc[nH]1

C-N: [CH3] + C[N]c1cnc[nH]1 | 259
C-N: C[N]C + [c]1cnc[nH]1 | 423
C-H: [CH2]N(C)c1cnc[nH]1 + [H] | 391
C-H: CN(C)c1[c]nc[nH]1 + [H] | 491
C-H: CN(C)c1cn[c][nH]1 + [H] | 484
N-H: CN(C)C1=CN=C[N]1 + [H] | 321

### OC1CN(S)CCO1

C-O: [OH] + SN1C[CH]OCC1 | 415
N-S: OC1C[N]CCO1 + [SH] | 262
O-H: [O]C1CN(S)CCO1 + [H] | 441
C-H: O[C]1CN(S)CCO1 + [H] | 397
C-H: OC1[CH]N(S)CCO1 + [H] | 396
S-H: OC1CN([S])CCO1 + [H] | 296
C-H: OC1CN(S)[CH]CO1 + [H] | 398
C-H: OC1CN(S)C[CH]O1 + [H] | 414

### CCCC=CC#N

C-C: [CH3] + [CH2]CC=CC#N | 377
C-C: [CH2]C + [CH2]C=CC#N | 304
C-C: [CH2]CC + [CH]=CC#N | 439
C-C: [CH]=CCCC + [C]#N | 559
C-H: [CH2]CCC=CC#N + [H] | 425
C-H: C[CH]CC=CC#N + [H] | 414
C-H: CC[CH]C=CC#N + [H] | 344
C-H: CCC[C]=CC#N + [H] | 459
C-H: CCCC=[C]C#N + [H] | 447

### c1cc2c(s1)CCNC2

C-H: [c]1cc2c(s1)CCNC2 + [H] | 491
C-H: [c]1csc2c1CNCC2 + [H] | 481
C-H: [CH]1CNCc2ccsc21 + [H] | 355
C-H: [CH]1Cc2sccc2CN1 + [H] | 387
N-H: c1cc2c(s1)CC[N]C2 + [H] | 399
C-H: [CH]1NCCc2sccc21 + [H] | 337

### C#Cc1nnsc1C#N

C-C: [C]#C + N#Cc1[c]nns1 | 597
C-C: C#Cc1[c]snn1 + [C]#N | 562
C-H: [C]#Cc1nnsc1C#N + [H] | 564